**Bond lengths and angles of C=C[C@@H]1O[C@@H]2OCCC[C@@H]2C[C@H]1[C@](C)(NOC#N)c1ccsc1, calculated (gas phase, atoms numbered as in the SMILES, hydrogens last)**

bond	length (Å)
C1=C2	1.331
C2-C3	1.501
C3-O4	1.419
O4-C5	1.412
C5-O6	1.389
O6-C7	1.428
C7-C8	1.516
C8-C9	1.524
C9-C10	1.526
C10-C11	1.525
C11-C12	1.537
C12-C13	1.556
C13-C14	1.532
C13-N15	1.483
N15-O16	1.482
O16-C17	1.295
C17#N18	1.160
C13-C19	1.517
C19:C20	1.431
C20:C21	1.364
C21:S22	1.708
S22:C23	1.707
C12-C3	1.550
C23:C19	1.371
C10-C5	1.519

angle	value (degrees)
C1-C2-C3	124.1
C2-C3-O4	106.6
C2-C3-C12	114.2
O4-C3-C12	109.4
C3-O4-C5	113.7
O4-C5-O6	108.3
O4-C5-C10	109.1
O6-C5-C10	113.5
C5-O6-C7	113.7
O6-C7-C8	111.4
C7-C8-C9	109.5
C8-C9-C10	109.7
C9-C10-C11	113.6
C9-C10-C5	110.1